Calculated positions (pm), relaxed molecules. Atoms in no particular order

atom x y z
H1 -193.4 16.3 37.5
C2 57.3 -146.3 44.0
C3 14.9 -13.1 91.5
H4 39.2 53.4 -175.6
C5 48.0 182.3 183.6
H6 -30.4 -206.8 22.1
N7 -180.1 -162.7 -232.6
C8 -76.3 -111.8 -228.0
S9 163.6 -140.7 -103.8
H10 103.9 -42.3 -310.0
C11 53.9 -47.6 -213.5
C12 -102.9 54.0 82.0
O13 108.4 64.3 153.1
C14 -81.2 182.0 142.6
H15 109.3 254.6 234.2
H16 117.5 -197.7 118.8
H17 -151.8 262.0 154.4

Bonds of each atom but hydrogen, with their lengths:
C2: C3 147.6, H6 108.8, S9 182.1, H16 108.9
C3: C2 147.6, C12 135.9, O13 136.1
C5: O13 136.0, C14 135.5, H15 107.4
N7: C8 115.7
C8: N7 115.7, C11 145.9
S9: C2 182.1, C11 180.9
C11: H4 108.9, C8 145.9, S9 180.9, H10 108.8
C12: H1 107.7, C3 135.9, C14 143.3
O13: C3 136.1, C5 136.0
C14: C5 135.5, C12 143.3, H17 107.3

Triple bond: N7#C8
Aromatic bonds: C3:C12, C3:O13, C5:O13, C5:C14, C12:C14

SMILES: N#CCSCc1ccco1

Atoms in the order of the SMILES: N7, C8, C11, S9, C2, C3, C12, C14, C5, O13

---

atom x y z
H1 -261.0 49.7 -213.8
C2 206.4 121.8 99.5
C3 240.6 -10.6 167.3
C4 -48.4 175.0 113.8
C5 -156.4 18.3 -204.7
O6 268.7 -13.8 284.9
C7 237.9 -134.1 81.5
O8 -146.4 -122.7 -207.8
H9 -101.6 53.5 -291.9
H10 143.4 -141.7 28.0
H11 -260.4 165.7 37.0
H12 271.1 135.5 12.6
C13 -155.9 143.5 24.5
H14 -333.5 -157.6 -125.8
C15 64.4 126.8 55.9
H16 316.4 -126.9 5.9
H17 -54.0 226.0 208.4
H18 -199.1 -157.3 -9.6
O19 34.4 67.9 -63.4
H20 -217.1 -292.0 -124.2
C21 -100.6 78.7 -81.1
H22 225.6 201.1 171.1
C23 -228.5 -184.8 -111.2
H24 254.3 -221.9 143.1

Bonds of each atom but hydrogen, with their lengths:
C2: C3 152.6, H12 109.2, C15 148.6, H22 108.6
C3: C2 152.6, O6 121.0, C7 150.4
C4: C13 143.3, C15 135.6, H17 107.6
C5: H1 109.6, O8 141.4, H9 108.8, C21 148.5
O6: C3 121.0
C7: C3 150.4, H10 108.9, H16 109.2, H24 108.5
O8: C5 141.4, C23 141.2
C13: C4 143.3, H11 107.6, C21 135.7
C15: C2 148.6, C4 135.6, O19 136.4
O19: C15 136.4, C21 136.6
C21: C5 148.5, C13 135.7, O19 136.6
C23: O8 141.2, H14 109.4, H18 109.3, H20 108.6

Double bond: C3=O6
Aromatic bonds: C4:C13, C4:C15, C13:C21, C15:O19, O19:C21

SMILES: COCc1ccc(CC(C)=O)o1

Atoms in the order of the SMILES: C23, O8, C5, C21, C13, C4, C15, C2, C3, C7, O6, O19